Calculated isomers (gas phase, 298.15 K)

C14H30N2O2 (±0.012 eV)

isomer: ΔH relative to the lowest isomer listed (eV)
- CO[C@H]1[C@H](C(C)(C)C)[C@H](N(N)C(C)C)C[C@@H]1OC: 0.123
- CO[C@H]1[C@H](C(C)(C)C)[C@H](N(N)C(C)C)C[C@H]1OC: 0.141
- CO[C@H]1[C@@H](C(C)(C)C)[C@H](N(N)C(C)C)C[C@H]1OC: 0.028
- CO[C@H]1[C@H](C(C)(C)C)[C@@H](N(N)C(C)C)C[C@H]1OC: 0.000

C18H27N3O (±0.014 eV)

- CC(=O)N[C@H]1NCC[C@H]2CNCC[C@]21[C@H](C)c1ccccc1: 0.000
- CC(=O)N[C@H]1NCC[C@@H]2CNCC[C@]21[C@H](C)c1ccccc1: 0.218
- CC(=O)N[C@H]1NCC[C@H]2CNCC[C@]21[C@@H](C)c1ccccc1: 0.111

C12H11NO (±0.03 eV)

- COc1ccc(-c2ccccc2)nc1: 0.231
- C#C/C=C\[C@H](C=O)c1ccc(N)cc1: 2.182
- N#Cc1ccc([C@H]2[C@@H]3[C@@H](CO)[C@H]23)cc1: 2.370
- OCc1cccc(-c2ccncc2)c1: 0.000
- C/C(=C\c1ccco1)c1ccncc1: 0.883
- C=Cc1nc(Cc2ccccc2)co1: 0.521
- CC#Cc1cccc(/C=C/C(N)=O)c1: 1.025
- C#CCNC(=O)c1cccc(C=C)c1: 1.690

C9H9NO2 (±0.01 eV)

- Nc1ccc(/C=C\C(=O)O)cc1: 0.210
- Nc1ccc(/C=C/C(=O)O)cc1: 0.000

C8H15NOSSi (±0.02 eV)

- C[Si](C)(C)CC(=O)SCCC#N: 0.000
- C[Si](C)(C)CSC(=O)CCC#N: 0.124
- C[Si](C)(C)CC(=S)OCCC#N: 0.596

C9H9NO (±0.02 eV)

- N#CC/C=C/Cc1ccco1: 0.294
- C=CO[C@H](C#N)/C=C\C#CC: 2.376
- C=C[C@H](C=O)c1ccncc1: 0.000
- C#CC[C@H](/C=C\C#N)OC=C: 2.377
- C=C[C@H](C#N)O/C=C/C#CC: 2.436